Reaction energies, calculated (isolated molecules, 298.15 K, ±3 kJ/mol)

| reaction | type | heat of reaction (kJ/mol) |
| --- | --- | --- |
| CS(=O)(=O)N1CCCC1 + chlorine (ClCl) → CS(=O)(=O)N1CCCC1Cl + hydrogen chloride (Cl) | chlorination of a saturated carbon | -144 |
| CS(=O)(=O)N1CCCC1 + chlorine (ClCl) → O=S(=O)(CCl)N1CCCC1 + hydrogen chloride (Cl) | chlorination of a saturated carbon | -101 |
| CSC1CCN(Br)C1 + chlorine (ClCl) → ClCSC1CCN(Br)C1 + hydrogen chloride (Cl) | chlorination of a saturated carbon | -114 |
| CSC1CCN(Br)C1 + hydrogen peroxide (OO) → CS(=O)C1CCN(Br)C1 + water (O) | oxidation of the sulfur atom with hydrogen peroxide | -224 |
| CSC1CCN(Br)C1 + chlorine (ClCl) → CSC1(Cl)CCN(Br)C1 + hydrogen chloride (Cl) | chlorination of a saturated carbon | -122 |
| CSC1CCN(C#N)C1 + chlorine (ClCl) → CSC1(Cl)CCN(C#N)C1 + hydrogen chloride (Cl) | chlorination of a saturated carbon | -126 |
| CSC1CCN(C#N)C1 + hydrogen peroxide (OO) → CS(=O)C1CCN(C#N)C1 + water (O) | oxidation of the sulfur atom with hydrogen peroxide | -215 |
| CSC1CCN(C#N)C1 + chlorine (ClCl) → CSC1CC(Cl)N(C#N)C1 + hydrogen chloride (Cl) | chlorination of a saturated carbon | -134 |
| CSC1CCN(C#N)C1 + water (O) → CSC1CCN(C(N)=O)C1 | addition of water to the C≡N bond | -133 |